Conformers (calculated, gas phase, atoms numbered as in the SMILES, hydrogens last, ±0.1 kcal/mol):

NCCO[C@@H]1[C@H](C=O)OC[C@@]1(C=O)C(=O)Nc1ccc(S)cc1

conformer,shape,energy above the lowest (kcal/mol)
1,H24-N1-C2-C3 61°; N1-C2-C3-O4 -65°; C2-C3-O4-C5 -77°; C3-O4-C5-C6 -112°; C5-C6-C7-O8 74°; hydrogen bond N16-H···O13 1.84 Å,0.00
2,H24-N1-C2-C3 -65°; N1-C2-C3-O4 -46°; C2-C3-O4-C5 -58°; C3-O4-C5-C6 -141°; C5-C6-C7-O8 -95°; hydrogen bond N16-H···O13 1.86 Å,1.31
3,H24-N1-C2-C3 62°; N1-C2-C3-O4 -62°; C2-C3-O4-C5 176°; C3-O4-C5-C6 -103°; C5-C6-C7-O8 85°; hydrogen bond N16-H···O9 2.02 Å,1.73
4,H24-N1-C2-C3 168°; N1-C2-C3-O4 60°; C2-C3-O4-C5 -178°; C3-O4-C5-C6 -168°; C5-C6-C7-O8 93°; hydrogen bond N16-H···O13 1.97 Å,1.75
5,H24-N1-C2-C3 -57°; N1-C2-C3-O4 -63°; C2-C3-O4-C5 176°; C3-O4-C5-C6 -75°; C5-C6-C7-O8 75°; hydrogen bond N16-H···O4 2.04 Å,2.26

NCCO[C@@H]1[C@H](C=O)OC[C@]1(C=O)C(=O)Nc1ccc(S)cc1

conformer,shape,energy above the lowest (kcal/mol)
1,H24-N1-C2-C3 -171°; N1-C2-C3-O4 61°; C2-C3-O4-C5 -179°; C3-O4-C5-C6 -114°; C5-C6-C7-O8 73°; hydrogen bond N16-H···O4 2.00 Å,0.00
2,H24-N1-C2-C3 -55°; N1-C2-C3-O4 61°; C2-C3-O4-C5 -168°; C3-O4-C5-C6 -118°; C5-C6-C7-O8 79°; hydrogen bond N16-H···O13 2.09 Å,0.02
3,H24-N1-C2-C3 -68°; N1-C2-C3-O4 64°; C2-C3-O4-C5 77°; C3-O4-C5-C6 -116°; C5-C6-C7-O8 79°; hydrogen bond N1-H···O8 2.17 Å; hydrogen bond N16-H···O4 1.82 Å,0.84
4,H24-N1-C2-C3 -178°; N1-C2-C3-O4 -62°; C2-C3-O4-C5 -165°; C3-O4-C5-C6 -111°; C5-C6-C7-O8 82°; hydrogen bond N16-H···O13 2.15 Å,2.05
5,H24-N1-C2-C3 -56°; N1-C2-C3-O4 -178°; C2-C3-O4-C5 -79°; C3-O4-C5-C6 -102°; C5-C6-C7-O8 84°; hydrogen bond N16-H···O13 2.17 Å,3.01